Computed conformers (gas phase, atoms numbered as in the SMILES, hydrogens last, from a machine-learned potential, ±0.1 kcal/mol)

O=C(CO)OC(=O)CCCO:

conformer: shape | relative energy (kcal/mol)
- 1: O1-C2-C3-O4 13°; C2-C3-O4-H14 -16°; O1-C2-O5-C6 159°; C2-O5-C6-O7 -15°; O5-C6-C8-C9 -148°; hydrogen bond O4-H···O1 2.10 Å | 0.00
- 2: O1-C2-C3-O4 -15°; C2-C3-O4-H14 19°; O1-C2-O5-C6 -168°; C2-O5-C6-O7 22°; O5-C6-C8-C9 124°; hydrogen bond O4-H···O1 2.09 Å | 0.10
- 3: O1-C2-C3-O4 0°; C2-C3-O4-H14 -1°; O1-C2-O5-C6 180°; C2-O5-C6-O7 1°; O5-C6-C8-C9 -174°; hydrogen bond O4-H···O1 2.04 Å | 0.85
- 4: O1-C2-C3-O4 -165°; C2-C3-O4-H14 -81°; O1-C2-O5-C6 -132°; C2-O5-C6-O7 6°; O5-C6-C8-C9 179°; hydrogen bond O4-H···O7 2.12 Å | 1.16

O=C(CO)OC(=O)CCl:

- 1: O1-C2-C3-O4 -5°; C2-C3-O4-H12 10°; O1-C2-O5-C6 -17°; C2-O5-C6-O7 141°; O5-C6-C8-Cl9 -39°; hydrogen bond O4-H···O1 2.14 Å | 0.00
- 2: O1-C2-C3-O4 -6°; C2-C3-O4-H12 10°; O1-C2-O5-C6 -30°; C2-O5-C6-O7 -30°; O5-C6-C8-Cl9 172°; hydrogen bond O4-H···O1 2.15 Å | 1.01
- 3: O1-C2-C3-O4 0°; C2-C3-O4-H12 0°; O1-C2-O5-C6 179°; C2-O5-C6-O7 -1°; O5-C6-C8-Cl9 180°; hydrogen bond O4-H···O1 2.06 Å | 1.07
- 4: O1-C2-C3-O4 -161°; C2-C3-O4-H12 -89°; O1-C2-O5-C6 -135°; C2-O5-C6-O7 10°; O5-C6-C8-Cl9 -179°; hydrogen bond O4-H···O7 2.21 Å | 1.15
- 5: O1-C2-C3-O4 14°; C2-C3-O4-H12 -19°; O1-C2-O5-C6 163°; C2-O5-C6-O7 -14°; O5-C6-C8-Cl9 -74°; hydrogen bond O4-H···O1 2.11 Å | 1.55

O=C(CO)OC(=O)COc1ccccc1:

- 1: O1-C2-C3-O4 4°; C2-C3-O4-H18 -9°; O1-C2-O5-C6 22°; C2-O5-C6-O7 -138°; O5-C6-C8-O9 25°; hydrogen bond O4-H···O1 2.14 Å | 0.00
- 2: O1-C2-C3-O4 -162°; C2-C3-O4-H18 -88°; O1-C2-O5-C6 -133°; C2-O5-C6-O7 10°; O5-C6-C8-O9 173°; hydrogen bond O4-H···O7 2.23 Å | 0.24
- 3: O1-C2-C3-O4 2°; C2-C3-O4-H18 -2°; O1-C2-O5-C6 20°; C2-O5-C6-O7 37°; O5-C6-C8-O9 21°; hydrogen bond O4-H···O1 2.12 Å | 0.58
- 4: O1-C2-C3-O4 -13°; C2-C3-O4-H18 17°; O1-C2-O5-C6 -165°; C2-O5-C6-O7 9°; O5-C6-C8-O9 178°; hydrogen bond O4-H···O1 2.10 Å | 1.37
- 5: O1-C2-C3-O4 148°; C2-C3-O4-H18 51°; O1-C2-O5-C6 -22°; C2-O5-C6-O7 136°; O5-C6-C8-O9 -24° | 1.50

O=C(COC(F)(F)F)OC(=O)CC(F)F:

- 1: O1-C2-C3-O4 154°; C2-C3-O4-C5 170°; C3-O4-C5-F6 179°; O1-C2-O9-C10 133°; C2-O9-C10-O11 -17° | 0.00
- 2: O1-C2-C3-O4 155°; C2-C3-O4-C5 -86°; C3-O4-C5-F6 59°; O1-C2-O9-C10 131°; C2-O9-C10-O11 -11° | 0.11
- 3: O1-C2-C3-O4 3°; C2-C3-O4-C5 94°; C3-O4-C5-F6 -53°; O1-C2-O9-C10 -11°; C2-O9-C10-O11 146° | 1.00
- 4: O1-C2-C3-O4 -4°; C2-C3-O4-C5 -95°; C3-O4-C5-F6 -67°; O1-C2-O9-C10 -10°; C2-O9-C10-O11 144° | 1.16
- 5: O1-C2-C3-O4 -152°; C2-C3-O4-C5 81°; C3-O4-C5-F6 -54°; O1-C2-O9-C10 14°; C2-O9-C10-O11 -138° | 1.24

O=C(COC(F)(F)F)OC(=O)CC1CCC1:

- 1: O1-C2-C3-O4 156°; C2-C3-O4-C5 -88°; C3-O4-C5-F6 53°; O1-C2-O9-C10 135°; C2-O9-C10-O11 -19° | 0.00
- 2: O1-C2-C3-O4 153°; C2-C3-O4-C5 -90°; C3-O4-C5-F6 174°; O1-C2-O9-C10 133°; C2-O9-C10-O11 -9° | 0.92
- 3: O1-C2-C3-O4 156°; C2-C3-O4-C5 -88°; C3-O4-C5-F6 52°; O1-C2-O9-C10 132°; C2-O9-C10-O11 -15° | 1.07
- 4: O1-C2-C3-O4 -156°; C2-C3-O4-C5 84°; C3-O4-C5-F6 65°; O1-C2-O9-C10 3°; C2-O9-C10-O11 -102° | 1.53
- 5: O1-C2-C3-O4 -155°; C2-C3-O4-C5 82°; C3-O4-C5-F6 -175°; O1-C2-O9-C10 14°; C2-O9-C10-O11 -137° | 1.77

O=C(COc1ccccc1)OC(=O)C[N+](=O)[O-]:

- 1: O1-C2-C3-O4 154°; C2-C3-O4-C5 -69°; C3-O4-C5-C6 -3°; O1-C2-O11-C12 142°; C2-O11-C12-O13 -31° | 0.00
- 2: O1-C2-C3-O4 -153°; C2-C3-O4-C5 -164°; C3-O4-C5-C6 162°; O1-C2-O11-C12 -141°; C2-O11-C12-O13 27° | 1.06
- 3: O1-C2-C3-O4 153°; C2-C3-O4-C5 179°; C3-O4-C5-C6 -2°; O1-C2-O11-C12 133°; C2-O11-C12-O13 -20° | 2.24
- 4: O1-C2-C3-O4 167°; C2-C3-O4-C5 -67°; C3-O4-C5-C6 -1°; O1-C2-O11-C12 -43°; C2-O11-C12-O13 -12° | 2.28